Computed positions (Å) and forces (kcal/mol/Å, ±0.2), a distorted molecule. Atoms in the order of the SMILES, hydrogens last

CS(=O)(=O)[C@@](N)(O)CC1CC1

Energy above the relaxed shape: 168.8 kcal/mol

C1: at (1.679, -1.693, 1.659); force (-32.5, 30.5, -69.8)
S2: at (1.491, -1.621, -0.180); force (-227.8, 25.6, 201.3)
O3: at (2.117, -0.580, -0.691); force (171.4, 173.3, -111.1)
O4: at (1.348, -2.877, -0.668); force (9.1, -150.4, -70.3)
C5: at (-0.496, -0.914, -0.233); force (92.3, -54.7, -109.9)
N6: at (-0.627, -0.857, -1.764); force (-50.5, 81.9, 112.7)
O7: at (-1.037, -1.951, 0.438); force (-48.4, -16.0, -0.9)
C8: at (-0.904, 0.282, 0.420); force (12.0, -101.5, 131.0)
C9: at (-0.350, 1.458, 0.114); force (254.7, 91.4, 8.8)
C10: at (-0.802, 2.885, 0.395); force (-207.9, -175.4, 18.5)
C11: at (-0.691, 2.289, -0.879); force (-151.4, 51.1, -251.2)
H12: at (1.689, -0.647, 1.872); force (0.4, 9.6, 17.6)
H13: at (0.883, -2.277, 2.028); force (-19.7, -7.4, 10.4)
H14: at (2.566, -2.155, 1.739); force (77.2, -34.2, 24.1)
H15: at (-0.377, 0.055, -2.136); force (3.0, -17.9, -0.6)
H16: at (-0.434, -1.649, -2.220); force (28.7, -72.0, -50.9)
H17: at (-0.799, -2.707, -0.073); force (0.6, -29.1, -4.7)
H18: at (-0.513, -0.060, 1.476); force (-30.8, 25.3, -25.0)
H19: at (-1.942, 0.315, 0.445); force (-49.0, 0.2, 2.3)
H20: at (1.009, 1.544, -0.045); force (-85.4, -22.8, 30.7)
H21: at (-1.866, 2.702, 0.854); force (49.2, 36.9, -14.1)
H22: at (-0.201, 3.546, 0.601); force (132.6, 151.4, 67.0)
H23: at (-1.824, 1.923, -1.452); force (63.8, 27.8, 40.9)
H24: at (-0.229, 2.772, -1.808); force (8.3, -23.6, 43.0)